Calculated electron affinities of radicals (isolated molecules, 298.15 K, from a machine-learned potential, ±2 kJ/mol)

radical: anion | electron affinity (kJ/mol)
- CS(=O)(=O)C1CC(=O)N(C[NH])C1: CS(=O)(=O)C1CC(=O)N(C[NH-])C1 | 190.9
- CS(=O)(=O)[C]1CC(=O)N(CN)C1: CS(=O)(=O)[C-]1CC(=O)N(CN)C1 | 227.8
- CS(=O)(=O)C1[CH]C(=O)N(CN)C1: CS(=O)(=O)C1[CH-]C(=O)N(CN)C1 | 242.3
- [CH2]C(=O)OCN(C)C(=O)CC(=O)O: [CH2-]C(=O)OCN(C)C(=O)CC(=O)O | 246.4
- [CH2]S(=O)(=O)C1CC(=O)N(CN)C1: [CH2-]S(=O)(=O)C1CC(=O)N(CN)C1 | 262.5
- CC(=O)OCN(C)C(=O)[CH]C(=O)O: CC(=O)OCN(C)C(=O)[CH-]C(=O)O | 304.8
- CC(=O)OCN(C)C(=O)CC([O])=O: CC(=O)OCN(C)C(=O)CC(=O)[O-] | 375.6